Isomers (computed, isolated molecules, 298.15 K, machine-learned potential, ±0.8 kJ/mol):

C9H14O:

| isomer | ΔH relative to the lowest isomer listed (kJ/mol) |
| --- | --- |
| C1CC([C@H]2C[C@@H]2[C@H]2CO2)C1 | 0.0 |
| C1CC([C@H]2C[C@@H]2[C@@H]2CO2)C1 | 0.1 |
| C1CC([C@H]2C[C@H]2[C@H]2CO2)C1 | 3.1 |
| C1CC([C@H]2C[C@H]2[C@@H]2CO2)C1 | 5.8 |

C12H17N3O2S:

| isomer | ΔH relative to the lowest isomer listed (kJ/mol) |
| --- | --- |
| O=C(Cc1ncno1)N[C@H]1CC[C@@H]2CSCC[C@H]21 | 0.0 |
| O=C(Cc1ncno1)N[C@H]1CC[C@H]2CSCC[C@@H]21 | 1.2 |
| O=C(Cc1ncno1)N[C@H]1CC[C@@H]2CSCC[C@@H]21 | 3.0 |
| O=C(Cc1ncno1)N[C@H]1CC[C@H]2CSCC[C@H]21 | 3.3 |

C8H15OP:

| isomer | ΔH relative to the lowest isomer listed (kJ/mol) |
| --- | --- |
| C=C(/C=C/COC)P(C)C | 0.0 |
| C=C(/C=C\COC)P(C)C | 9.2 |